Heats of reaction (computed, isolated molecules, 298.15 K, ±3 kJ/mol)

reaction	ΔH (kJ/mol)	Gibbs energy of reaction (kJ/mol)	log10 K
CN(C)C=NC(=O)CC(F)(F)F + C → CCC(F)(F)F + CN(C)C=NC=O	26.0	14.6	-2.6
CN(C)C=NC(=O)CC(F)(F)F + ClCl → CN(C=NC(=O)CC(F)(F)F)CCl + Cl	-120.0	-116.4	20.4
CN(C)C=NC(=O)CC(F)(F)F + [H][H] → CN(C)CNC(=O)CC(F)(F)F	-74.3	-33.1	5.8
CN(C)C=NC(=O)CC(F)(F)F + ClCl → CN(C)C=NC(=O)C(Cl)C(F)(F)F + Cl	-94.0	-91.1	16.0
CN(C)CC(=O)N=Cc1ccc(N)cc1 + ClCl → CN(C)C(Cl)C(=O)N=Cc1ccc(N)cc1 + Cl	-138.0	-135.5	23.7
CN(C)CC(=O)N=Cc1ccc(N)cc1 + C → C=NC(=O)CN(C)C + Cc1ccc(N)cc1	59.5	43.4	-7.6
CN(C)CC(=O)N=Cc1ccc(N)cc1 + O[N+](=O)[O-] → CN(C)CC(=O)N=Cc1ccc(N)cc1[N+](=O)[O-] + O	-106.1	-100.3	17.6
CN(C)CC(=O)N=Cc1ccc(N)cc1 + [H][H] → CN(C)CC(=O)NCc1ccc(N)cc1	-132.7	-94.8	16.6
COC(=O)C=NC(=O)C[SiH3] + C → C=NC(=O)C[SiH3] + COC(C)=O	9.3	-8.1	1.4
COC(=O)C=NC(=O)C[SiH3] + ClCl → COC(=O)C=NC(=O)C([SiH3])Cl + Cl	-97.4	-97.4	17.1
COC(=O)C=NC(=O)C[SiH3] + [H][H] → COC(=O)CNC(=O)C[SiH3]	-160.6	-129.6	22.7
COC(=O)C=NC(=O)C[SiH3] + C → COC(=O)C=NC(C)=O + C[SiH3]	7.4	-3.1	0.5
COC(=O)C=NC(C)=O + ClCl → COC(=O)C=NC(=O)CCl + Cl	-95.8	-95.0	16.6
COC(=O)C=NC(C)=O + O → CC(=O)N=CC(=O)O + CO	20.3	15.1	-2.6
COC(=O)C=NC(C)=O + C → CC=NC(C)=O + COC=O	8.9	-1.6	0.3
COC(=O)C=NC(C)=O + [H][H] → COC(=O)CNC(C)=O	-162.6	-129.1	22.6